**Reaction thermochemistry (calculated, isolated molecules, 298.15 K, from a machine-learned potential, ±4 kJ/mol)**

reaction: type | reaction enthalpy (kJ/mol) | Gibbs energy of reaction (kJ/mol) | log10 K
- CSc1c[nH]c2cc(O)ccc12 + chlorine, ClCl ⇌ Oc1ccc2c(SCCl)c[nH]c2c1 + hydrogen chloride, Cl: chlorination of a saturated carbon | -117.0 | -112.6 | 19.7
- CSc1c[nH]c2cc(O)ccc12 + nitric acid, O[N+](=O)[O-] ⇌ CSc1c[nH]c2c([N+](=O)[O-])c(O)ccc12 + water, O: nitration of the aromatic ring with nitric acid | -156.5 | -146.0 | 25.6
- CSc1c[nH]c2cc(O)ccc12 + chlorine, ClCl ⇌ CSc1c(Cl)[nH]c2cc(O)ccc12 + hydrogen chloride, Cl: chlorination of the aromatic ring | -115.0 | -113.2 | 19.8
- CSc1c[nH]c2cc(O)ccc12 + chlorine, ClCl ⇌ CSc1c[nH]c2cc(O)cc(Cl)c12 + hydrogen chloride, Cl: chlorination of the aromatic ring | -117.2 | -113.2 | 19.8
- CSc1c[nH]c2cc(O)ccc12 + hydrogen peroxide, OO ⇌ CS(=O)c1c[nH]c2cc(O)ccc12 + water, O: oxidation of the sulfur atom with hydrogen peroxide | -209.7 | -202.3 | 35.4
- CSc1c[nH]c2cc(O)ccc12 + nitric acid, O[N+](=O)[O-] ⇌ CSc1c[nH]c2cc(O)cc([N+](=O)[O-])c12 + water, O: nitration of the aromatic ring with nitric acid | -109.3 | -101.2 | 17.7
- CSc1c[nH]c2cc([N+](=O)[O-])ccc12 + nitric acid, O[N+](=O)[O-] ⇌ CSc1c[nH]c2cc([N+](=O)[O-])c([N+](=O)[O-])cc12 + water, O: nitration of the aromatic ring with nitric acid | -83.9 | -77.1 | 13.5
- CSc1c[nH]c2cc([N+](=O)[O-])ccc12 + nitric acid, O[N+](=O)[O-] ⇌ CSc1c[nH]c2cc([N+](=O)[O-])cc([N+](=O)[O-])c12 + water, O: nitration of the aromatic ring with nitric acid | -99.6 | -91.5 | 16.0
- CSc1c[nH]c2cc([N+](=O)[O-])ccc12 + chlorine, ClCl ⇌ CSc1c[nH]c2cc([N+](=O)[O-])cc(Cl)c12 + hydrogen chloride, Cl: chlorination of the aromatic ring | -112.5 | -108.2 | 19.0
- CSc1c[nH]c2cc([N+](=O)[O-])ccc12 + chlorine, ClCl ⇌ O=[N+]([O-])c1ccc2c(SCCl)c[nH]c2c1 + hydrogen chloride, Cl: chlorination of a saturated carbon | -115.5 | -110.9 | 19.4
- CSc1c[nH]c2cc([N+](=O)[O-])ccc12 + 3 hydrogen, [H][H] ⇌ CSc1c[nH]c2cc(N)ccc12 + 2 water, O: reduction of the nitro group with hydrogen | -448.0 | -435.3 | 76.3
- CSc1c[nH]c2cc([N+](=O)[O-])ccc12 + chlorine, ClCl ⇌ CSc1c[nH]c2cc([N+](=O)[O-])c(Cl)cc12 + hydrogen chloride, Cl: chlorination of the aromatic ring | -89.4 | -87.3 | 15.3
- CSc1c[nH]c2cc([N+](=O)[O-])ccc12 + hydrogen peroxide, OO ⇌ CS(=O)c1c[nH]c2cc([N+](=O)[O-])ccc12 + water, O: oxidation of the sulfur atom with hydrogen peroxide | -206.7 | -199.3 | 34.9